Tautomeric equilibria (computed, gas phase, 298.15 K, ±0.5 kcal/mol):

| tautomer A | tautomer B | ΔH (A to B) (kcal/mol) | ΔG (A to B) (kcal/mol) |
| --- | --- | --- | --- |
| NCC(C(=O)O)=C(O)O | NCC(C(=O)O)C(=O)O | -5.4 | -5.8 |
| O=C(O)C(C(=O)O)=C(O)O | O=C(O)C(C(=O)O)C(=O)O | 1.9 | 2.2 |
| O=C(O)C(=C(O)O)C(F)F | O=C(O)C(C(=O)O)C(F)F | -5.5 | -6.6 |
| O=C(O)C(=C(O)O)C1CO1 | O=C(O)C(C(=O)O)C1CO1 | -2.5 | -2.7 |
| O=C(O)C(=C(O)O)c1ccc(Cl)cc1 | O=C(O)C(C(=O)O)c1ccc(Cl)cc1 | -4.9 | -6.1 |
| O=C(O)C(=C(O)O)c1ccccc1 | O=C(O)C(C(=O)O)c1ccccc1 | -5.0 | -5.5 |
| O=C(O)C(=C(O)O)c1ccco1 | O=C(O)C(C(=O)O)c1ccco1 | -0.5 | -1.9 |
| O=C(O)C(=C(O)O)c1cccs1 | O=C(O)C(C(=O)O)c1cccs1 | -3.7 | -4.4 |